## Geometry and vibrations (calculated, isolated molecules, Å, at the energy minimum)

### CS[C@@H]1CC[C@H]2C[C@@H](/C=C/[C@H]3CCNC3)CCC[C@H]21, C17H29NS

48
CS[C@@H]1CC[C@H]2C[C@@H](/C=C/[C@H]3CCNC3)CCC[C@H]21 C17H29NS
C -2.317 1.352 1.220
C 0.052 0.834 2.083
C 6.118 -1.044 -1.153
H -7.537 1.176 -0.622
H 0.311 -0.878 -0.897
H 4.096 -1.766 -1.574
H -0.096 -1.262 1.672
S -5.501 0.412 0.301
H 4.944 1.431 0.649
H 4.428 -0.855 1.280
C -0.255 -0.249 -0.206
H -1.455 1.943 3.092
H -4.223 -0.292 -2.575
C 2.678 -0.444 0.159
C 4.754 -1.637 -0.714
H -3.216 1.870 1.564
H 6.772 0.036 0.442
H -1.837 0.269 -2.261
N 6.302 0.226 -0.434
C -2.201 -0.643 -1.780
H 4.510 1.112 -1.033
H -1.842 -1.489 -2.366
H -6.174 2.070 -1.313
C -3.898 0.422 -0.525
C -1.413 1.083 2.420
C 4.945 0.672 -0.130
H 6.955 -1.709 -0.953
H -4.114 -1.555 -1.342
C 1.841 -0.582 1.189
H 0.462 1.718 1.584
C -3.718 -0.586 -1.655
H 2.294 -0.195 -0.826
H -3.198 -0.577 1.244
H 0.609 0.723 3.017
C -1.709 -0.690 -0.326
C 4.160 -0.593 0.253
H -1.753 -1.733 0.002
H 2.270 -0.818 2.161
H 4.854 -2.609 -0.235
H -6.547 0.422 -1.879
C -2.780 0.098 0.490
H -1.818 2.031 0.521
C -6.528 1.084 -1.017
H 6.110 -0.838 -2.223
H -1.812 0.234 2.984
C 0.349 -0.381 1.192
H -3.735 1.432 -0.917
H -0.139 0.779 -0.564

Frequencies (harmonic, cm-1): 12, 27, 36, 50, 56, 75, 95, 126, 144, 162, 171, 178, 203, 222, 255, 269, 286, 304, 343, 361, 384, 404, 436, 474, 492, 513, 523, 552, 595, 675, 700, 741, 755, 793, 813, 822, 840, 854, 859, 872, 900, 913, 924, 938, 954, 958, 966, 973, 979, 992, 999, 1006, 1012, 1032, 1044, 1058, 1078, 1084, 1085, 1114, 1117, 1127, 1133, 1149, 1161, 1174, 1184, 1202, 1224, 1234, 1239, 1254, 1260, 1276, 1290, 1293, 1298, 1308, 1312, 1314, 1318, 1332, 1340, 1342, 1343, 1347, 1357, 1359, 1364, 1370, 1381, 1387, 1396, 1397, 1399, 1419, 1468, 1476, 1484, 1487, 1492, 1493, 1494, 1497, 1501, 1504, 1508, 1522, 1716, 2982, 3001, 3007, 3011, 3013, 3016, 3017, 3019, 3021, 3029, 3033, 3041, 3044, 3048, 3056, 3059, 3060, 3065, 3066, 3092, 3097, 3103, 3111, 3115, 3118, 3127, 3134, 3144, 3512
Zero-point energy: 274.0 kcal/mol
Entropy at 298.15 K (vibrations below 60 cm^-1 counted as 60): 606.6 J/(mol K)
Rotational constants (GHz): 0.946, 0.110, 0.103

### CS[C@@H]1CC[C@@H]2C[C@@](S)(Cl)[C@@H](P(C)C)CCC[C@H]2CN1C#N, C16H28ClN2PS2

50
CS[C@@H]1CC[C@@H]2C[C@@](S)(Cl)[C@@H](P(C)C)CCC[C@H]2CN1C#N C16H28ClN2PS2
H 2.636 4.410 2.248
H -2.960 -3.316 -1.818
C 0.795 3.264 0.144
N 0.307 2.487 -0.991
H -3.974 -2.907 0.533
Cl -1.602 -1.194 2.609
S 2.598 3.542 -0.014
H 0.333 4.248 0.064
H 2.431 -1.671 -0.789
H -3.723 -1.842 -2.434
H 0.767 -2.256 -2.712
H -1.679 -3.392 0.428
H 1.969 1.298 1.936
H 1.186 -1.061 2.443
C 1.757 -0.995 -1.317
P -2.409 -1.304 -0.496
C 0.348 2.631 1.451
H 3.806 5.180 1.168
C 2.787 4.812 1.250
H -3.986 -1.350 1.387
H 1.920 1.682 -2.091
C 1.526 0.290 -0.501
H 2.308 -0.694 -2.213
H -0.427 0.224 0.410
H 2.506 0.607 -0.133
C 0.614 0.143 0.732
C -1.114 -2.481 0.209
H 2.099 5.636 1.069
C -0.340 3.189 -1.928
C -0.434 -2.082 1.541
C 0.508 -1.760 -1.774
H 0.368 0.867 -2.225
C 0.889 1.247 1.766
H -1.068 -4.158 2.504
H 1.574 -1.816 0.926
H -0.744 2.590 1.409
C 0.818 -1.216 1.428
H 0.747 -3.409 -0.380
S 0.133 -3.572 2.424
H -4.778 -1.501 -0.184
H -0.278 -1.048 -2.031
C 1.052 1.336 -1.520
C -0.067 -2.861 -0.862
N -0.937 3.774 -2.737
H 0.436 0.943 2.711
H -2.027 -2.153 -2.785
H 0.608 3.306 2.270
C -3.923 -1.822 0.413
H -0.553 -3.587 -1.513
C -2.800 -2.256 -2.027

Frequencies (harmonic, cm-1): 18, 23, 31, 48, 63, 73, 89, 118, 142, 144, 150, 167, 179, 187, 202, 208, 226, 228, 235, 247, 257, 265, 272, 297, 308, 315, 329, 332, 358, 368, 376, 387, 416, 437, 473, 484, 520, 542, 552, 582, 617, 661, 686, 710, 714, 740, 741, 765, 787, 798, 834, 845, 863, 871, 887, 901, 912, 916, 937, 947, 964, 971, 974, 980, 995, 1008, 1024, 1056, 1086, 1091, 1100, 1131, 1138, 1142, 1165, 1189, 1191, 1200, 1222, 1248, 1263, 1278, 1287, 1299, 1303, 1306, 1317, 1327, 1330, 1337, 1348, 1354, 1361, 1382, 1385, 1395, 1398, 1404, 1410, 1412, 1427, 1446, 1463, 1470, 1472, 1477, 1482, 1486, 1487, 1489, 1492, 1494, 1503, 1508, 1526, 2272, 2700, 3008, 3012, 3018, 3021, 3023, 3023, 3029, 3029, 3037, 3039, 3044, 3050, 3062, 3068, 3069, 3076, 3077, 3080, 3086, 3099, 3104, 3108, 3119, 3134, 3142, 3148, 3167
Zero-point energy: 265.3 kcal/mol
Entropy at 298.15 K (vibrations below 60 cm^-1 counted as 60): 696.5 J/(mol K)
Rotational constants (GHz): 0.317, 0.142, 0.127

### CS[C@@H]1CC[C@@H]2C[C@@](S)(Cl)[C@H](P(C)C)CCC[C@@H]2CN1C#N, C16H28ClN2PS2

50
CS[C@@H]1CC[C@@H]2C[C@@](S)(Cl)[C@H](P(C)C)CCC[C@@H]2CN1C#N C16H28ClN2PS2
P -1.706 4.054 1.095
H 2.565 -5.550 -0.191
H -3.714 3.207 2.194
C -1.940 0.600 -1.275
C 3.515 -5.129 0.123
H -2.847 0.512 -1.876
H 2.816 -0.592 -1.566
H 2.668 0.360 0.935
C -1.189 2.325 0.563
H -2.827 0.912 0.689
C 0.057 -1.021 -0.872
H -1.413 2.878 3.445
Cl 1.104 2.512 1.983
C -0.077 0.150 1.416
C 2.877 -2.596 -0.821
H -1.976 -1.232 -0.132
C -1.455 -0.828 -1.005
H -1.769 -1.454 -1.843
S 3.327 -3.442 0.735
C -1.755 4.829 -0.569
H -1.011 -0.413 1.392
H -1.216 1.122 -1.909
C -0.443 1.606 1.705
H -3.863 4.897 1.714
H 3.908 -5.709 0.954
C 1.454 -4.040 -2.081
C 3.023 -1.089 -0.616
S -1.390 1.551 3.256
H -0.740 4.967 -0.940
H 2.106 -1.239 1.318
N 1.361 -4.972 -2.773
H -2.323 4.234 -1.288
H 4.074 -0.913 -0.384
H 4.224 -5.163 -0.701
C 2.164 -0.507 0.509
H -3.053 2.194 -0.460
N 1.557 -2.949 -1.324
H 3.590 -2.927 -1.576
H -2.221 5.810 -0.487
H -0.438 2.533 -0.205
H -4.088 3.624 0.511
C -3.517 3.915 1.391
H -0.465 -3.114 -0.978
H 0.831 0.894 -0.380
H 0.477 -0.214 2.282
H 0.470 -2.713 0.459
C 0.356 -2.502 -0.609
C 0.740 -0.069 0.130
H 0.481 -0.804 -1.857
C -2.309 1.495 -0.079

Frequencies (harmonic, cm-1): 20, 32, 46, 61, 70, 79, 89, 112, 120, 140, 153, 160, 170, 180, 182, 202, 207, 220, 223, 224, 252, 264, 270, 287, 309, 321, 343, 348, 355, 374, 387, 405, 418, 449, 457, 482, 515, 526, 548, 571, 612, 631, 678, 702, 723, 727, 746, 759, 776, 804, 826, 830, 850, 870, 881, 888, 911, 943, 951, 962, 972, 977, 981, 983, 994, 1000, 1034, 1065, 1082, 1088, 1109, 1121, 1132, 1154, 1158, 1178, 1186, 1206, 1230, 1231, 1260, 1264, 1277, 1289, 1303, 1308, 1316, 1324, 1329, 1337, 1346, 1358, 1364, 1373, 1376, 1388, 1396, 1398, 1401, 1408, 1416, 1437, 1467, 1467, 1476, 1477, 1482, 1484, 1485, 1489, 1490, 1492, 1494, 1509, 1517, 2266, 2669, 3015, 3018, 3018, 3020, 3025, 3029, 3033, 3036, 3038, 3043, 3046, 3051, 3055, 3062, 3066, 3076, 3089, 3093, 3097, 3099, 3105, 3106, 3116, 3127, 3134, 3143, 3155
Zero-point energy: 265.0 kcal/mol
Entropy at 298.15 K (vibrations below 60 cm^-1 counted as 60): 702.0 J/(mol K)
Rotational constants (GHz): 0.434, 0.105, 0.095